# Calculated bond lengths and angles (isolated molecules, atoms numbered as in the SMILES, hydrogens last)

## C=C/C=C(/C)C(C)=O

bond	length (Å)
C1=C2	1.340
C2-C3	1.451
C3=C4	1.350
C4-C5	1.504
C4-C6	1.494
C6-C7	1.510
C6=O8	1.216

angle	value (degrees)
C1-C2-C3	121.0
C2-C3-C4	128.6
C3-C4-C5	120.2
C3-C4-C6	122.3
C5-C4-C6	117.5
C4-C6-C7	117.0
C4-C6-O8	122.7
C7-C6-O8	120.4

## C=C/C=C(\C)C(C)=O

bond	length (Å)
C1=C2	1.340
C2-C3	1.450
C3=C4	1.350
C4-C5	1.497
C4-C6	1.489
C6-C7	1.511
C6=O8	1.218

angle	value (degrees)
C1-C2-C3	122.2
C2-C3-C4	126.7
C3-C4-C5	125.2
C3-C4-C6	119.9
C5-C4-C6	114.8
C4-C6-C7	120.2
C4-C6-O8	119.5
C7-C6-O8	120.3

## C=C/C=C(/C)C(N)=O

bond	length (Å)
C1=C2	1.339
C2-C3	1.455
C3=C4	1.346
C4-C5	1.498
C4-C6	1.499
C6-N7	1.362
C6=O8	1.217

angle	value (degrees)
C1-C2-C3	122.2
C2-C3-C4	127.8
C3-C4-C5	122.3
C3-C4-C6	123.8
C5-C4-C6	113.8
C4-C6-N7	116.3
C4-C6-O8	121.4
N7-C6-O8	122.3